**Conformers of CC(=O)c1ccccc1OC(=O)[C@H]1CCC[C@H]2SCCCC[C@@H]2C1 (calculated, gas phase, atoms numbered as in the SMILES, hydrogens last, from a machine-learned potential, ±0.1 kcal/mol)**

| conformer | shape | ΔE (kcal/mol) |
| --- | --- | --- |
| 1 | C1-C2-C4-C5 -49°; C8-C9-O10-C11 123°; C9-O10-C11-O12 1°; O10-C11-C13-C14 -154° | 0.00 |
| 2 | C1-C2-C4-C5 7°; C8-C9-O10-C11 109°; C9-O10-C11-O12 -12°; O10-C11-C13-C14 53° | 0.50 |
| 3 | C1-C2-C4-C5 18°; C8-C9-O10-C11 -121°; C9-O10-C11-O12 11°; O10-C11-C13-C14 154° | 0.85 |
| 4 | C1-C2-C4-C5 -47°; C8-C9-O10-C11 125°; C9-O10-C11-O12 -2°; O10-C11-C13-C14 -61° | 1.09 |